Calculated interaction energies (gas phase, molecules kept rigid in the shapes that they have in contact, zero with the same shapes far apart, ±0.4 kJ/mol):

C/N=C/CCl and C#C, N···H:

distance (Å): interaction energy (kJ/mol)
- 1.86: -6
- 2.06: -14
- 2.26: -16
- 2.46: -15
- 2.66: -13
- 2.96: -10
- 3.26: -7
- 3.76: -4
- 4.26: -3
- 5.26: -1
- 6.26: 0
- 8.26: 0

CCC=S and CC, S···C:

- 3.57: -3
- 3.77: -7
- 3.97: -7
- 4.17: -7
- 4.37: -6
- 4.67: -5
- 4.97: -3
- 5.47: -2
- 5.97: -1
- 6.97: 0
- 7.97: 0
- 9.97: 0

C[C@@H](C#N)CO and c1ccncc1, H···N:

- 1.43: -17
- 1.63: -43
- 1.83: -49
- 2.03: -46
- 2.23: -40
- 2.53: -30
- 2.83: -22
- 3.33: -12
- 3.83: -7
- 4.83: -2
- 5.83: -1
- 7.83: 0

C=C/C=C/C[SiH3] and CCl, C···Cl:

- 3.36: -9
- 3.56: -14
- 3.76: -15
- 3.96: -15
- 4.16: -13
- 4.46: -10
- 4.76: -8
- 5.26: -5
- 5.76: -3
- 6.76: -1
- 7.76: -1
- 9.76: 0

CBr and NN, Br···H:

- 2.38: -9
- 2.58: -16
- 2.78: -18
- 2.98: -17
- 3.18: -15
- 3.48: -12
- 3.78: -9
- 4.28: -5
- 4.78: -3
- 5.78: -2
- 6.78: -1
- 8.78: 0

CC/C=C/OC and CCO, C···H:

- 2.00: -10
- 2.20: -17
- 2.40: -19
- 2.60: -18
- 2.80: -16
- 3.10: -12
- 3.40: -9
- 3.90: -6
- 4.40: -3
- 5.40: -1
- 6.40: -1
- 8.40: 0